# Effects of one substituent, calculated (gas phase, 298.15 K, machine-learned potential, ±2 kJ/mol)

## Bond dissociation enthalpy

substituent	molecule	product	bond dissociation enthalpy (kJ/mol)
nitroamino	CC(C)CC(O)CN[N+](=O)[O-]	CC(C)[CH]C(O)CN[N+](=O)[O-] + [H]	412
aminomethyl	CC(C)CC(O)CCN	CC(C)[CH]C(O)CCN + [H]	413
acetamido	CC(=O)NCC(O)CC(C)C	CC(=O)NCC(O)[CH]C(C)C + [H]	416
ethyl	CCCC(O)CC(C)C	CCCC(O)[CH]C(C)C + [H]	416
methyl	CCC(O)CC(C)C	CCC(O)[CH]C(C)C + [H]	417
isopropyl	CC(C)CC(O)CC(C)C	CC(C)[CH]C(O)CC(C)C + [H]	418
methoxy	COCC(O)CC(C)C	COCC(O)[CH]C(C)C + [H]	420
cyano	CC(C)CC(O)CC#N	CC(C)[CH]C(O)CC#N + [H]	421

substituent	molecule	product	bond dissociation enthalpy (kJ/mol)
2-furyl	COCC(O)(O)Cc1ccco1	COC[C](O)O + [CH2]c1ccco1	308
phenyl	COCC(O)(O)Cc1ccccc1	COC[C](O)O + [CH2]c1ccccc1	323
carbamoyl	COCC(O)(O)CC(N)=O	COC[C](O)O + [CH2]C(N)=O	366
H	COCC(C)(O)O	COC[C](O)O + [CH3]	374
hydroxymethyl	COCC(O)(O)CCO	COC[C](O)O + [CH2]CO	378
cyanomethyl	COCC(O)(O)CCC#N	COC[C](O)O + [CH2]CC#N	380

## Reduction of the peroxide with hydrogen with [H][H]

substituent	molecule	product	reaction enthalpy (kJ/mol)
trifluoromethoxy	CC(=O)OOCOC(F)(F)F	CC(=O)O + OCOC(F)(F)F	-324
trifluoromethyl	CC(=O)OOCC(F)(F)F	CC(=O)O + OCC(F)(F)F	-324
methylsulfonyl	CC(=O)OOCS(C)(=O)=O	CC(=O)O + CS(=O)(=O)CO	-319
hydroxy	CC(=O)OOCO	CC(=O)O + OCO	-310
4-aminophenyl	CC(=O)OOCc1ccc(N)cc1	CC(=O)O + Nc1ccc(CO)cc1	-306
dihydroxyboryl	CC(=O)OOCB(O)O	CC(=O)O + OCB(O)O	-306
dimethylphosphino	CC(=O)OOCP(C)C	CC(=O)O + CP(C)CO	-303
2-hydroxyethyl	CC(=O)OOCCCO	CC(=O)O + OCCCO	-301